**Enthalpies of isomers of C12H22N5O3P, calculated (gas phase, 298.15 K, ±0.3 kcal/mol)**

isomer: enthalpy above the lowest of these (kcal/mol)
- Cc1nnoc1[C@@H](N/C=N\OP(C)C)NC(=O)CC(C)C: 0.0
- Cc1nnoc1[C@@H](N/C=N/OP(C)C)NC(=O)CC(C)C: 0.8